# Computed bonds broken and formed (gas phase, 298.15 K, bond dissociation enthalpies in kcal/mol, from a machine-learned potential, ±0.6 kcal/mol)

CCCC(C(=O)O)c1ccc(C#N)cc1 + Cl (hydrogen chloride) -> N#Cc1ccc(Cl)cc1 + CCCCC(=O)O; broken C-C in CCCC(C(=O)O)c1ccc(C#N)cc1 95.9, Cl-H in Cl (hydrogen chloride) 103.0; formed C-Cl in N#Cc1ccc(Cl)cc1 96.6, C-H in CCCCC(=O)O 94.0; ΔH 198.9 - 190.6 = 8.3 kcal/mol